Computed conformers of Cc1ccc([C@H]2C[C@H]2C2CC2)cc1 (isolated molecules, atoms numbered as in the SMILES, hydrogens last, machine-learned potential, ±0.004 eV):

conformer: shape | relative energy (eV)
1: C4-C5-C6-C7 -143°; C7-C8-C9-C10 178° | 0.000
2: C4-C5-C6-C7 35°; C7-C8-C9-C10 7° | 0.003
3: C4-C5-C6-C7 -142°; C7-C8-C9-C10 11° | 0.003
4: C4-C5-C6-C7 -158°; C7-C8-C9-C10 60° | 0.085